## Reaction thermochemistry, computed (gas phase, 298.15 K, from a machine-learned potential, ±0.6 kcal/mol)

reaction	ΔH (kcal/mol)
CC(CC1CC1)[N+](=O)[O-] + hydrogen, [H][H] → CCCCC(C)[N+](=O)[O-]	-35.8
CC(CC1CC1)[N+](=O)[O-] + hydrogen, [H][H] → CC(C)CC(C)[N+](=O)[O-]	-37.4
CC(CC1CC1)[N+](=O)[O-] + 3 hydrogen, [H][H] → CC(N)CC1CC1 + 2 water, O	-101.6
CC(CC1CC1)[N+](=O)[O-] + chlorine, ClCl → CC(CC1CC1Cl)[N+](=O)[O-] + hydrogen chloride, Cl	-28.1
CC(CC1CC1)[N+](=O)[O-] + methane, C → CC(C)[N+](=O)[O-] + methylcyclopropane, CC1CC1	3.8
CC(CC1CC1)[N+](=O)[O-] + chlorine, ClCl → CC(CC1(Cl)CC1)[N+](=O)[O-] + hydrogen chloride, Cl	-30.0
CC(CC1CC1)[N+](=O)[O-] + methane, C → ethane, CC + O=[N+]([O-])CCC1CC1	6.3
CC(CC1CC1)c1ccccc1 + chlorine, ClCl → CC(CC1CC1Cl)c1ccccc1 + hydrogen chloride, Cl	-29.0
CC(CC1CC1)c1ccccc1 + chlorine, ClCl → CC(CC1CC1)c1ccc(Cl)cc1 + hydrogen chloride, Cl	-29.6
CC(CC1CC1)c1ccccc1 + chlorine, ClCl → ClCC(CC1CC1)c1ccccc1 + hydrogen chloride, Cl	-29.0
CC(CC1CC1)c1ccccc1 + hydrogen, [H][H] → CC(C)CC(C)c1ccccc1	-37.4
CC(CC1CC1)c1ccccc1 + hydrogen, [H][H] → CCCCC(C)c1ccccc1	-35.9
CC(CC1CC1)c1ccccc1 + nitric acid, O[N+](=O)[O-] → CC(CC1CC1)c1ccccc1[N+](=O)[O-] + water, O	-27.9
CC(CC1CC1)c1ccccc1 + nitric acid, O[N+](=O)[O-] → CC(CC1CC1)c1cccc([N+](=O)[O-])c1 + water, O	-31.3
CC(CC1CC1)c1ccccc1 + methane, C → ethylcyclopropane, CCC1CC1 + ethylbenzene, CCc1ccccc1	4.5
CC(CC=O)OO + hydrogen peroxide, OO → CC(CC(=O)O)OO + water, O	-89.6
CC(CC=O)OO + chlorine, ClCl → O=CCC(CCl)OO + hydrogen chloride, Cl	-27.1
CC(CC=O)OO + hydrogen, [H][H] → CC(O)CC=O + water, O	-77.5
CC(CC=O)OO + hydroxylamine, NO → CC(CC=NO)OO + water, O	-13.6
CC(CC=O)OO + methane, C → CC(C)OO + acetaldehyde, CC=O	2.2
CC(CC=O)OO + water, O → CC(CC(O)O)OO	-8.3
CC(CC=O)OO + methylamine, CN → CN=CCC(C)OO + water, O	-7.3
CC(CC=O)OO + hydrogen cyanide, C#N → CC(CC(O)C#N)OO	-13.3
CC(CC=O)O[N+](=O)[O-] + methane, C → formaldehyde, C=O + CCC(C)O[N+](=O)[O-]	9.4
CC(CC=O)O[N+](=O)[O-] + methylamine, CN → CN=CCC(C)O[N+](=O)[O-] + water, O	-5.5
CC(CC=O)O[N+](=O)[O-] + chlorine, ClCl → O=CCC(CCl)O[N+](=O)[O-] + hydrogen chloride, Cl	-26.3
CC(CC=O)O[N+](=O)[O-] + methane, C → CC(C)O[N+](=O)[O-] + acetaldehyde, CC=O	1.1
CC(CC=O)O[N+](=O)[O-] + chlorine, ClCl → CC(Cl)(CC=O)O[N+](=O)[O-] + hydrogen chloride, Cl	-25.3
CC(CC=O)O[N+](=O)[O-] + hydrogen peroxide, OO → CC(CC(=O)O)O[N+](=O)[O-] + water, O	-88.6
CC(CC=O)O[N+](=O)[O-] + water, O → CC(CC(O)O)O[N+](=O)[O-]	-8.5
CC(CC=O)O[N+](=O)[O-] + methanol, CO → COC(O)CC(C)O[N+](=O)[O-]	-13.4
CC(CC=O)P(=O)(O)O + water, O → CC(CC(O)O)P(=O)(O)O	-10.6
CC(CC=O)P(=O)(O)O + methane, C → CC(C)P(=O)(O)O + acetaldehyde, CC=O	4.5
CC(CC=O)P(=O)(O)O + hydrogen cyanide, C#N → CC(CC(O)C#N)P(=O)(O)O	-14.4
CC(CC=O)P(=O)(O)O + hydroxylamine, NO → CC(CC=NO)P(=O)(O)O + water, O	-11.3
CC(CC=O)P(=O)(O)O + hydrogen peroxide, OO → CC(CC(=O)O)P(=O)(O)O + water, O	-87.8
CC(CC=O)P(=O)(O)O + methanol, CO → COC(O)CC(C)P(=O)(O)O	-11.0
CC(CC=O)P(=O)(O)O + chlorine, ClCl → CC(Cl)(CC=O)P(=O)(O)O + hydrogen chloride, Cl	-25.8
CC(CC=O)P(=O)(O)O + methylamine, CN → CN=CCC(C)P(=O)(O)O + water, O	-7.7
CC(CCN)C(=O)OO + dimethyl sulfide, CSC → CC(CCN)C(=O)O + dimethyl sulfoxide, CS(C)=O	-48.0
CC(CCN)C(=O)OO + chlorine, ClCl → CC(Cl)(CCN)C(=O)OO + hydrogen chloride, Cl	-28.2
CC(CCN)C(=O)OO + chlorine, ClCl → CC(CC(N)Cl)C(=O)OO + hydrogen chloride, Cl	-35.7
CC(CCN)C(=O)OO + hydrogen, [H][H] → CC(CCN)C(=O)O + water, O	-78.5
CC(CCN)C(=O)OO + methane, C → ethane, CC + NCCCC(=O)OO	3.0
CC(CCN)C(N)=O + water, O → CC(CCN)C(=O)O + ammonia, N	2.1
CC(CCN)C(N)=O + chlorine, ClCl → CC(C(N)=O)C(Cl)CN + hydrogen chloride, Cl	-30.3
CC(CCN)C(N)=O + chlorine, ClCl → NCCC(CCl)C(N)=O + hydrogen chloride, Cl	-26.4
CC(CCN)C(N)=O + methane, C → CC(C)CCN + formamide, NC=O	11.4
CC(CCN)N(C)C + methane, C → CC(C)N(C)C + ethylamine, CCN	3.5
CC(CCN)N(C)C + chlorine, ClCl → CC(C(Cl)CN)N(C)C + hydrogen chloride, Cl	-31.2
CC(CCN)N(C)C + chlorine, ClCl → CC(CCN)N(C)CCl + hydrogen chloride, Cl	-33.5
CC(CCN)N(C)C + methane, C → ethane, CC + CN(C)CCCN	3.0